Reaction energies, computed (isolated molecules, 298.15 K, ±0.02 eV)

reaction	ΔH (eV)
C#CCC#CCC#N + C ⇌ C#CCC + C#CCC#N	0.150
C#CCC#CCC#N + [H][H] ⇌ C#CCC=CCC#N	-1.985
C#CCC#CCC#N + ClCl ⇌ C#CCC#CC(Cl)C#N + Cl	-0.886
C#CCC#CCC#N + [H][H] ⇌ C=CCC#CCC#N	-1.878